Conformers of NCCC(=O)/C=C(\O)CCl, calculated (gas phase, atoms numbered as in the SMILES, hydrogens last, ±0.004 eV)

conformer: shape | ΔE (eV)
1: H11-N1-C2-C3 74°; N1-C2-C3-C4 -67°; C2-C3-C4-O5 -4°; C3-C4-C6-C7 180°; C6-C7-O8-H18 0°; hydrogen bond O8-H···O5 1.65 Å | 0.000
2: H11-N1-C2-C3 -61°; N1-C2-C3-C4 65°; C2-C3-C4-O5 6°; C3-C4-C6-C7 -179°; C6-C7-O8-H18 0°; hydrogen bond O8-H···O5 1.64 Å | 0.032
3: H11-N1-C2-C3 68°; N1-C2-C3-C4 176°; C2-C3-C4-O5 -2°; C3-C4-C6-C7 179°; C6-C7-O8-H18 0°; hydrogen bond O8-H···O5 1.64 Å | 0.067
4: H11-N1-C2-C3 -179°; N1-C2-C3-C4 55°; C2-C3-C4-O5 -120°; C3-C4-C6-C7 180°; C6-C7-O8-H18 0°; hydrogen bond O8-H···O5 1.64 Å | 0.081
5: H11-N1-C2-C3 68°; N1-C2-C3-C4 176°; C2-C3-C4-O5 -52°; C3-C4-C6-C7 180°; C6-C7-O8-H18 0°; hydrogen bond O8-H···O5 1.61 Å | 0.095